Vibrations, calculated (gas phase, harmonic)

CC(C)(CNN)[C@]1(F)CCNC[C@@H]1N, C9H21FN4

Frequencies (harmonic, cm-1): 40, 76, 97, 106, 154, 187, 202, 236, 267, 276, 279, 302, 311, 318, 334, 342, 345, 374, 405, 420, 452, 488, 503, 550, 599, 669, 724, 812, 818, 846, 873, 918, 933, 939, 950, 957, 967, 978, 987, 1000, 1051, 1075, 1077, 1103, 1106, 1136, 1145, 1170, 1186, 1216, 1226, 1240, 1249, 1269, 1278, 1308, 1317, 1344, 1353, 1366, 1384, 1396, 1400, 1419, 1422, 1431, 1474, 1481, 1496, 1497, 1501, 1502, 1517, 1524, 1530, 1534, 1660, 1681, 2951, 2987, 2999, 3040, 3044, 3062, 3077, 3090, 3098, 3110, 3116, 3118, 3124, 3138, 3144, 3413, 3478, 3538, 3544, 3557, 3571
Zero-point energy: 8.636 eV
Entropy at 298.15 K (vibrations below 60 cm^-1 counted as 60): 500.2 J/(mol K)
Rotational constants (GHz): 1.132, 0.451, 0.421

CC(C)(CNN)C[C@](C)(CC(=O)O)[C@@H]1CCc2[nH]ccc2C1, C17H29N3O2

Frequencies (harmonic, cm-1): 31, 39, 44, 56, 67, 85, 90, 120, 140, 162, 168, 192, 201, 212, 237, 253, 261, 272, 276, 298, 325, 338, 343, 363, 367, 382, 398, 414, 429, 444, 452, 460, 480, 508, 522, 583, 604, 632, 649, 652, 687, 713, 718, 748, 774, 810, 829, 847, 858, 874, 897, 920, 924, 929, 934, 938, 945, 952, 967, 988, 1000, 1016, 1020, 1043, 1074, 1083, 1088, 1105, 1114, 1121, 1153, 1155, 1160, 1187, 1194, 1201, 1226, 1230, 1236, 1245, 1249, 1262, 1281, 1302, 1309, 1317, 1333, 1340, 1343, 1360, 1375, 1380, 1384, 1390, 1392, 1405, 1411, 1423, 1426, 1445, 1481, 1487, 1490, 1492, 1496, 1498, 1499, 1502, 1508, 1513, 1518, 1520, 1525, 1527, 1534, 1645, 1681, 1809, 2932, 2995, 3013, 3016, 3025, 3028, 3031, 3039, 3044, 3044, 3058, 3079, 3084, 3089, 3094, 3097, 3106, 3116, 3121, 3129, 3145, 3152, 3241, 3272, 3417, 3537, 3558, 3688, 3759
Zero-point energy: 12.349 eV
Entropy at 298.15 K (vibrations below 60 cm^-1 counted as 60): 651.7 J/(mol K)
Rotational constants (GHz): 0.353, 0.172, 0.147

CC(C)(CNN)O[C@](Br)(c1nnsn1)c1nsnc1S(C)(=O)=O, C9H14BrN7O3S3

Frequencies (harmonic, cm-1): 37, 46, 60, 64, 77, 86, 88, 105, 110, 121, 132, 141, 151, 197, 211, 227, 228, 234, 248, 257, 271, 287, 297, 318, 331, 334, 352, 353, 367, 398, 425, 437, 491, 504, 521, 551, 558, 575, 597, 643, 694, 724, 734, 774, 798, 802, 814, 861, 866, 880, 886, 904, 926, 932, 947, 978, 983, 987, 1009, 1036, 1048, 1104, 1119, 1185, 1192, 1198, 1210, 1218, 1251, 1264, 1298, 1320, 1336, 1337, 1352, 1363, 1380, 1394, 1409, 1422, 1454, 1468, 1488, 1491, 1495, 1496, 1503, 1511, 1518, 1520, 1681, 2980, 3044, 3050, 3058, 3104, 3122, 3126, 3147, 3152, 3165, 3181, 3436, 3510, 3557
Zero-point energy: 7.168 eV
Entropy at 298.15 K (vibrations below 60 cm^-1 counted as 60): 680.7 J/(mol K)
Rotational constants (GHz): 0.208, 0.187, 0.163